**Geometry, calculated (gas phase, Å, at the energy minimum)**

22
C10H11Cl
H 0.027 -3.664 -1.004
C -0.355 0.776 -0.087
H 1.827 3.446 0.475
C 1.407 2.453 0.594
H -1.742 -2.809 0.446
H 1.172 -2.560 -1.790
C 0.136 -2.706 -1.501
C 1.967 1.615 1.464
H 0.883 -0.116 -1.593
C 0.121 -0.292 -0.842
Cl -0.793 -2.835 -3.038
H 2.827 1.917 2.044
C 0.211 2.155 -0.271
H 0.493 2.299 -1.317
H 1.584 0.616 1.618
H -1.713 1.352 1.468
C -1.352 -1.810 0.304
H -2.597 -0.930 1.811
C -1.337 0.530 0.872
C -1.834 -0.753 1.067
C -0.370 -1.583 -0.658
H -0.562 2.899 -0.063

Structure: C=CCc1cccc(CCl)c1

33
C13H16O3S
C 0.309 0.726 -2.370
C 0.294 -0.621 -2.018
H -1.306 -1.883 -4.720
H -2.787 -1.932 2.930
O 0.835 -1.128 -0.875
C 1.900 -1.036 1.226
C 0.510 1.960 1.226
H 2.042 0.464 -0.343
H -1.153 -2.638 2.921
H 2.400 -1.932 0.872
H -1.221 2.297 2.499
O 0.787 -1.430 2.016
C -0.854 -1.149 -4.068
C -1.729 -1.724 3.043
H -1.280 0.514 -5.367
H 1.591 2.066 1.338
H -0.297 -2.596 -2.569
C -0.097 -0.342 2.053
H -0.738 0.512 0.195
C 1.306 -0.211 0.098
H 0.174 2.684 0.483
O -1.402 -0.787 2.023
C -0.139 2.196 2.583
H 2.587 -0.426 1.818
S 0.267 0.711 3.532
C 0.165 0.533 0.802
H -1.540 -1.294 4.028
C -0.259 1.123 -3.581
H 0.750 1.469 -1.723
C -0.840 0.197 -4.433
H 0.259 3.066 3.100
C -0.293 -1.558 -2.870
H -0.242 2.170 -3.850

Structure: CO[C@@]12OC[C@@H](Oc3ccccc3)[C@@H]1CCS2

33
C13H16O3S
H 0.157 2.455 -1.651
H 1.164 -1.850 0.919
H -1.538 -0.181 -3.734
C -2.125 -0.032 3.856
H -2.556 -0.348 4.795
C -0.757 -0.107 3.652
O -0.569 1.236 0.222
C 0.898 -1.560 -0.095
H 1.819 2.835 -1.126
H 2.511 -2.922 -0.686
H -4.008 0.517 2.975
H 2.451 -0.115 -0.311
C -2.387 0.864 1.631
H -3.002 1.246 0.829
O -0.162 -0.217 -2.265
H 1.358 1.592 0.825
C 1.611 -2.488 -1.115
H 0.881 0.216 2.312
C -1.007 0.791 1.434
H -0.183 0.947 -3.984
C -0.465 -0.049 -3.641
H 0.960 -3.293 -1.444
H -0.181 -1.630 -0.205
C -0.187 0.298 2.445
O 1.673 1.174 -2.305
C -2.938 0.455 2.833
C 0.822 1.188 -0.034
C 1.370 -0.172 -0.467
C 1.100 2.039 -1.300
S 2.150 -1.509 -2.590
H 0.054 -0.799 -4.239
H -0.113 -0.486 4.434
C 1.199 -0.094 -1.970

Structure: CO[C@@]12OC[C@@H](Oc3ccccc3)[C@H]1CCS2

35
C12H19N3S
C 1.169 -3.434 0.033
N -1.846 1.725 -0.811
N -2.048 4.418 -0.059
N -0.634 -1.216 -0.607
H -1.346 3.796 1.774
H 3.412 -1.776 -0.126
C 1.369 -2.012 0.556
C -0.978 1.115 1.390
H 1.714 -3.560 -0.907
H 0.811 -1.919 1.491
H -1.068 -0.427 -1.076
C -1.616 3.477 0.775
C -0.944 -2.454 -1.278
C -2.286 2.667 -1.650
H 1.326 -1.176 -1.398
H -2.566 2.345 -2.644
H -2.740 4.746 -1.979
S -0.564 -3.871 -0.225
C -2.384 4.000 -1.282
C 2.855 -1.786 0.813
H 1.562 -4.160 0.745
H 3.260 -2.587 1.431
H 0.655 1.092 -0.863
H -1.465 0.160 1.209
H 0.867 0.258 2.072
H -2.010 -2.503 -1.492
H 1.015 1.906 1.506
H 2.146 0.621 -0.098
H -1.220 1.442 2.402
C 0.797 -0.995 -0.442
C 1.067 0.463 -0.070
C 0.546 0.943 1.285
H -0.388 -2.582 -2.219
H 3.042 -0.844 1.325
C -1.507 2.128 0.420

Structure: C[C@@H]1CSCN[C@H]1CCCc1cnccn1

33
C11H16BNO4
C -0.330 -0.535 0.949
C 0.631 1.566 1.481
C -1.149 -2.693 -0.012
C -1.005 -1.651 -2.151
C -0.599 3.080 2.643
C 0.031 -1.695 0.047
H -0.884 -1.759 -3.228
H -0.948 -3.614 0.536
C 1.520 3.750 1.786
H 0.924 -2.169 0.454
H 0.109 2.080 -1.795
H 2.533 2.183 0.691
H 0.205 5.044 2.923
H -2.438 -3.238 -1.697
C -1.401 -2.960 -1.494
H 1.083 -1.914 -1.813
B 0.715 0.247 -1.636
C 0.359 4.063 2.499
H 2.293 4.492 1.641
H -1.779 -0.903 -1.967
H 2.626 -0.065 -1.850
N -0.476 1.838 2.144
O -0.522 -3.961 -2.004
H -1.192 0.013 0.567
O -0.260 1.203 -1.667
C 0.294 -1.263 -1.429
H -0.703 -4.780 -1.541
O 2.001 0.658 -1.877
H -0.556 -0.866 1.964
C 1.668 2.483 1.263
H -1.516 3.277 3.183
O 0.808 0.333 0.965
H -2.044 -2.244 0.426

Structure: OB(O)[C@@H]1C[C@@H](O)C[C@@H]1COc1ccccn1

33
C11H16BNO4
O 1.514 -1.561 -4.330
C -3.336 1.831 2.186
H 2.029 -2.355 -4.486
H -1.339 2.071 4.891
C 1.881 -1.757 -1.887
H 0.247 -2.555 -3.043
H -1.547 -0.194 -0.541
H 0.301 -1.881 -0.429
C 0.067 -0.410 -2.788
H 2.251 -2.768 -1.715
H 0.301 1.313 3.153
H 3.527 0.184 1.162
H -4.357 1.958 1.852
H 1.179 0.846 -1.420
C -1.654 1.893 3.873
H 0.309 0.340 -3.539
C -1.210 1.264 1.623
C 1.096 -1.175 -0.705
C -0.742 1.479 2.928
H -1.191 1.458 -1.049
C -2.989 2.078 3.499
O 3.047 0.019 0.348
C 0.431 0.051 -1.366
H -3.733 2.403 4.210
C -0.761 0.563 -0.599
O -0.294 0.863 0.721
O 1.801 -1.311 1.808
B 1.985 -0.813 0.546
H -1.000 -0.623 -2.869
H 2.735 -1.112 -2.107
N -2.464 1.426 1.246
H 1.017 -1.854 1.880
C 0.897 -1.674 -3.054

Structure: OB(O)[C@@H]1C[C@H](O)C[C@H]1COc1ccccn1